**Geometry and vibrations of CS/C=N\OC(=O)CC1CC1, C7H11NO2S, computed (isolated molecules, Å, at the energy minimum)**

22
C7H11NO2S
C -0.8107 -2.3126 -3.7086
S -0.7142 -1.6201 -2.0442
C 1.0074 -1.7315 -1.8206
N 1.6600 -1.3645 -0.7858
O 0.7386 -0.8578 0.1594
C 1.3453 -0.3718 1.2920
O 2.5212 -0.3803 1.4917
C 0.2896 0.2110 2.1941
C 0.1801 1.6992 1.9600
C -0.6285 2.1935 0.7961
C -1.1359 2.3778 2.2014
H -0.2487 -1.7068 -4.4135
H -1.8616 -2.2935 -3.9846
H -0.4600 -3.3405 -3.7216
H 1.6040 -2.1474 -2.6228
H 0.5828 0.0045 3.2219
H -0.6693 -0.2650 1.9931
H 1.0708 2.2603 2.2056
H -0.2758 3.0651 0.2673
H -1.1093 1.4490 0.1786
H -1.9614 1.7590 2.5213
H -1.1245 3.3724 2.6188

Vibrational wavenumbers, cm⁻¹: 14, 36, 55, 67, 103, 118, 138, 194, 236, 249, 329, 352, 424, 507, 595, 637, 739, 752, 780, 804, 822, 849, 864, 905, 931, 957, 981, 984, 1012, 1023, 1054, 1078, 1108, 1143, 1200, 1203, 1229, 1280, 1301, 1331, 1363, 1419, 1474, 1483, 1483, 1492, 1520, 1628, 1846, 3058, 3067, 3125, 3144, 3149, 3155, 3158, 3175, 3181, 3231, 3244
Zero-point energy: 459.2 kJ/mol
Entropy at 298.15 K (vibrations below 60 cm^-1 counted as 60): 472.8 J/(mol K)
Rotational constants (GHz): 1.552, 0.495, 0.398